Calculated enthalpies of isomers of C7H15NO (isolated molecules, 298.15 K, ±0.8 kJ/mol)

| isomer | enthalpy above the lowest of these (kJ/mol) |
| --- | --- |
| CO[C@H]1C[C@@H](N(C)C)C1 | 0.0 |
| CO[C@H]1C[C@H](N(C)C)C1 | 4.7 |